Conformers, computed (isolated molecules, atoms numbered as in the SMILES, hydrogens last, ±0.4 kJ/mol)

Cc1ccc([C@@](N)(O)CBr)cc1

conformer	shape	ΔE (kJ/mol)
1	C4-C5-C6-N7 38°; C5-C6-N7-H18 -176°; C5-C6-O8-H20 169°; C5-C6-C9-Br10 -177°	0.0
2	C4-C5-C6-N7 -128°; C5-C6-N7-H18 50°; C5-C6-O8-H20 76°; C5-C6-C9-Br10 -67°	7.3
3	C4-C5-C6-N7 30°; C5-C6-N7-H18 179°; C5-C6-O8-H20 -62°; C5-C6-C9-Br10 177°	8.9
4	C4-C5-C6-N7 29°; C5-C6-N7-H18 39°; C5-C6-O8-H20 -158°; C5-C6-C9-Br10 66°	11.7
5	C4-C5-C6-N7 -138°; C5-C6-N7-H18 -75°; C5-C6-O8-H20 -176°; C5-C6-C9-Br10 -176°	14.4

Cc1ccc([C@@](N)(O)CC(C)C)cc1

conformer	shape	ΔE (kJ/mol)
1	C4-C5-C6-N7 -161°; C5-C6-N7-H20 177°; C5-C6-O8-H22 -54°; C5-C6-C9-C10 50°; C6-C9-C10-C11 71°	0.0
2	C4-C5-C6-N7 57°; C5-C6-N7-H20 47°; C5-C6-O8-H22 -164°; C5-C6-C9-C10 -48°; C6-C9-C10-C11 173°	3.5
3	C4-C5-C6-N7 51°; C5-C6-N7-H20 38°; C5-C6-O8-H22 -160°; C5-C6-C9-C10 -60°; C6-C9-C10-C11 91°	3.5
4	C4-C5-C6-N7 -124°; C5-C6-N7-H20 -154°; C5-C6-O8-H22 -85°; C5-C6-C9-C10 -63°; C6-C9-C10-C11 87°	4.6
5	C4-C5-C6-N7 29°; C5-C6-N7-H20 176°; C5-C6-O8-H22 -53°; C5-C6-C9-C10 -162°; C6-C9-C10-C11 176°	5.6

Cc1ccc([C@@](N)(O)CC(N)=O)cc1

conformer	shape	ΔE (kJ/mol)
1	C4-C5-C6-N7 40°; C5-C6-N7-H20 174°; C5-C6-O8-H22 172°; C5-C6-C9-C10 179°; C6-C9-C10-N11 -156°; hydrogen bond O8-H···O12 1.97 Å	0.0
2	C4-C5-C6-N7 46°; C5-C6-N7-H20 56°; C5-C6-O8-H22 85°; C5-C6-C9-C10 -62°; C6-C9-C10-N11 126°; hydrogen bond O8-H···O12 1.88 Å	1.0
3	C4-C5-C6-N7 45°; C5-C6-N7-H20 173°; C5-C6-O8-H22 85°; C5-C6-C9-C10 -62°; C6-C9-C10-N11 125°; hydrogen bond O8-H···O12 1.88 Å	1.2

Cc1ccc([C@@](N)(O)CF)cc1

conformer	shape	ΔE (kJ/mol)
1	C4-C5-C6-N7 37°; C5-C6-N7-H18 -174°; C5-C6-O8-H20 169°; C5-C6-C9-F10 -177°	0.0
2	C4-C5-C6-N7 52°; C5-C6-N7-H18 167°; C5-C6-O8-H20 79°; C5-C6-C9-F10 -71°	5.8
3	C4-C5-C6-N7 -154°; C5-C6-N7-H18 180°; C5-C6-O8-H20 -63°; C5-C6-C9-F10 173°	7.3
4	C4-C5-C6-N7 29°; C5-C6-N7-H18 173°; C5-C6-O8-H20 -53°; C5-C6-C9-F10 58°	13.0
5	C4-C5-C6-N7 -166°; C5-C6-N7-H18 -58°; C5-C6-O8-H20 -73°; C5-C6-C9-F10 173°	14.5

Cc1ccc(C[C@@](N)(O)C(F)(F)F)cc1

conformer	shape	ΔE (kJ/mol)
1	C4-C5-C6-C7 102°; C5-C6-C7-N8 -49°; C6-C7-N8-H23 -71°; C6-C7-O9-H25 -164°; C6-C7-C10-F11 -50°	0.0
2	C4-C5-C6-C7 82°; C5-C6-C7-N8 -175°; C6-C7-N8-H23 175°; C6-C7-O9-H25 54°; C6-C7-C10-F11 167°	0.8
3	C4-C5-C6-C7 88°; C5-C6-C7-N8 -70°; C6-C7-N8-H23 -60°; C6-C7-O9-H25 -58°; C6-C7-C10-F11 179°	1.3
4	C4-C5-C6-C7 96°; C5-C6-C7-N8 56°; C6-C7-N8-H23 -51°; C6-C7-O9-H25 -82°; C6-C7-C10-F11 -174°	5.5
5	C4-C5-C6-C7 93°; C5-C6-C7-N8 56°; C6-C7-N8-H23 -61°; C6-C7-O9-H25 -174°; C6-C7-C10-F11 -163°	5.8

Cc1ccc(C[C@@](N)(O)[C@@H]2CO2)cc1

conformer	shape	ΔE (kJ/mol)
1	C4-C5-C6-C7 78°; C5-C6-C7-N8 174°; C6-C7-N8-H22 66°; C6-C7-O9-H24 163°; C6-C7-C10-C11 -87°; hydrogen bond O9-H···O12 2.15 Å	0.0
2	C4-C5-C6-C7 100°; C5-C6-C7-N8 -55°; C6-C7-N8-H22 63°; C6-C7-O9-H24 166°; C6-C7-C10-C11 -88°; hydrogen bond O9-H···O12 2.22 Å	0.5
3	C4-C5-C6-C7 103°; C5-C6-C7-N8 73°; C6-C7-N8-H22 68°; C6-C7-O9-H24 165°; C6-C7-C10-C11 -85°; hydrogen bond O9-H···O12 2.17 Å	3.8
4	C4-C5-C6-C7 -77°; C5-C6-C7-N8 -49°; C6-C7-N8-H22 -76°; C6-C7-O9-H24 -161°; C6-C7-C10-C11 156°	5.9
5	C4-C5-C6-C7 91°; C5-C6-C7-N8 -63°; C6-C7-N8-H22 61°; C6-C7-O9-H24 -64°; C6-C7-C10-C11 -108°	8.5